## Geometry, computed (gas phase, Å, at the energy minimum)

25
C7H14N2O2
O -2.5359 -0.5915 2.8647
H -1.1735 -1.0000 -2.6627
C 0.6664 -1.0533 1.4141
N 0.5756 -0.6776 -1.5777
C 1.4476 -0.7798 -2.7349
C -2.2390 0.4525 2.3375
H -0.7463 0.7190 -2.4887
H -0.2041 -1.3009 2.0131
H 2.4349 -1.1201 -2.4257
C -0.7568 -0.2575 -1.9850
H 0.8169 -1.8553 0.6960
H -1.4042 -0.1840 -1.1141
O -0.4664 2.2339 0.4214
C -0.8895 1.1121 2.4774
N 0.4611 0.1714 0.6561
H 2.1895 -0.0190 -0.4714
H 1.0364 -1.5064 -3.4328
H -2.9527 0.9848 1.6867
H -0.2858 0.5575 3.1894
H 1.5426 -0.9798 2.0617
H 1.5592 0.1787 -3.2635
C 1.1418 0.2530 -0.6187
C -0.2643 1.2340 1.0933
H -1.0367 2.1355 2.8181
H 1.0830 1.2929 -0.9541

Structure: CN(C)CN(C)C(=O)CC=O

26
C7H15ClN2O
N -0.6108 0.0202 0.2566
H 1.9808 -0.0264 0.0794
C 2.1096 -1.1051 0.1301
C 1.1083 -3.1551 0.8290
H -1.9799 2.3268 -0.0953
Cl -1.5012 4.7723 -1.5304
H 2.0109 -3.4008 1.3851
H -0.3110 2.7860 0.1710
C -0.9849 3.0879 -1.8392
H -0.5003 -0.1962 2.3041
H 3.0015 -1.3210 0.7152
H 0.0031 3.1285 -2.2817
H -2.1334 0.1738 1.7103
H -0.1965 -1.5506 -1.0073
C -1.0694 0.3860 1.5831
H -0.8948 1.4374 1.7843
H 0.2565 -3.5995 1.3419
O -0.1446 0.5393 -1.9021
H 1.1883 -3.6076 -0.1708
H -1.6753 2.6662 -2.5607
C -0.5426 0.8791 -0.7965
H -1.0710 -1.9864 0.4832
C -0.9854 2.3092 -0.5425
H 2.2552 -1.4804 -0.8923
C -0.2681 -1.3720 0.0697
N 0.9548 -1.7118 0.7757

Structure: CN(C)CN(C)C(=O)CCCl

28
C7H17N3O
H -2.0518 -1.4707 0.8235
O 1.1672 -1.2946 0.6006
H 1.2416 2.3659 -0.7513
C 1.1575 -0.2279 0.0001
H 1.1979 -2.6225 -1.2669
H 3.3142 -1.6694 -0.8824
H -3.1824 -0.5140 -0.1637
C 2.0023 -0.0178 -1.2438
H 2.0953 -3.0662 -2.5485
H -0.0908 2.8362 0.3038
C -0.5369 0.6609 1.4946
C -2.8276 0.7309 2.1241
H -0.2653 -0.2600 2.0196
N -1.9061 0.6453 1.0057
C -2.1670 -0.5552 0.2261
H 3.3015 -1.0854 -2.5482
C 0.2773 2.0568 -0.3592
H -0.4317 1.9566 -1.1819
H -2.6454 1.6470 2.6843
H -3.8489 0.7549 1.7491
C 2.6697 -1.3057 -1.6879
H 2.7546 0.7463 -1.0323
H -0.4407 1.5069 2.1782
N 0.4008 0.8313 0.4089
H -2.7351 -0.1226 2.8129
H -1.4788 -0.6121 -0.6150
N 1.6563 -2.2742 -2.0996
H 1.3725 0.3594 -2.0509

Structure: CN(C)CN(C)C(=O)CCN

27
C7H16N2O2
H 1.0181 0.1773 1.6102
H -2.1508 1.4932 -0.6110
H 2.5510 1.0026 1.9052
O -2.6117 -3.2084 -0.2389
H 3.6759 2.1211 0.1142
N -0.3707 0.3814 -0.5704
H -1.6858 -3.2289 -0.5066
H 1.0269 1.0682 -1.9351
C -2.2891 -0.8645 0.3203
C -0.8587 -0.8275 -0.1840
H 3.6720 0.6660 -0.8979
C 3.0920 1.5552 -0.6087
C 1.0032 0.4971 -1.0050
O -0.1884 -1.8547 -0.2469
H -2.4154 -0.1410 1.1292
H -2.0101 -2.5460 1.6274
C -1.0972 1.6245 -0.3846
H -0.6870 2.3626 -1.0690
H 2.5193 -0.5182 0.9813
C 1.9863 0.4224 1.1779
H 1.3725 -0.5153 -1.1938
H -2.9596 -0.5654 -0.4880
H -3.6891 -2.2474 1.1668
C -2.6642 -2.2565 0.8005
H 2.9458 2.1740 -1.4929
H -0.9903 2.0135 0.6286
N 1.8049 1.2147 -0.0287

Structure: CN(C)CN(C)C(=O)CCO

36
C13H20N2O
N 1.0425 -0.0231 1.7156
H -3.8133 -1.1009 -2.1608
H 0.9984 -1.7625 2.8306
H -0.2169 3.3858 -1.0267
C 0.4869 1.2047 1.5310
H 2.4144 0.0667 0.1520
C 0.5168 -1.5411 -0.7580
C 2.6076 -2.6142 -0.3355
H -3.9824 -0.3838 0.2025
H 1.5334 2.7435 0.5230
H 0.9351 -0.9531 -1.5903
C -1.3855 1.2635 -2.1191
C -3.2530 0.0739 -0.4512
C 2.0333 -0.6563 0.8813
C 0.7826 1.9930 0.2650
C -3.1593 -0.3297 -1.7790
H 0.1138 -2.4670 -1.1642
H -2.1503 -0.0291 -3.6510
H 2.8758 -0.9576 1.5087
H 3.1316 -2.0585 -1.1292
O -0.2569 1.6799 2.3798
H -0.3021 -0.9772 -0.3159
H 2.2160 -3.5320 -0.7693
H -0.6581 1.7287 -2.7736
C -0.4900 2.6799 -0.2417
H -0.9368 3.2373 0.5790
C -2.2243 0.2716 -2.6150
H 1.1914 1.3746 -0.5299
H 1.1599 -0.2728 3.8051
C 0.6835 -0.7288 2.9369
C -1.4640 1.6698 -0.7865
H -0.3920 -0.6901 3.0834
H -2.4744 1.3719 1.0779
N 1.5175 -1.8553 0.2485
H 3.3308 -2.8784 0.4348
C -2.4121 1.0667 0.0420

Structure: CN(C)CN(C)C(=O)CCc1ccccc1

23
C6H13ClN2O
H 1.4494 -2.6537 0.1244
H -3.2977 0.8975 -0.1594
H -2.1141 -0.4221 0.1120
N -0.0106 1.0693 -0.5464
H 1.4130 2.1465 -1.6650
H 1.3979 -0.3647 -0.9564
C -1.3028 1.4991 -0.5124
O -1.6113 2.6777 -0.4798
H -0.2666 -2.8352 -0.2982
H 0.6468 3.0205 -0.3302
H 0.8778 -1.0167 2.6062
C 0.4196 -2.4438 0.4517
Cl -2.6787 -0.1572 -2.1636
H 0.8407 0.5656 1.8277
H 2.1190 -0.5998 1.4067
C 0.3510 -0.3294 -0.6195
H 0.2459 -2.9701 1.3879
N 0.1784 -1.0240 0.6448
H 1.8740 1.7792 0.0070
C -2.3815 0.4321 -0.5003
C 1.0463 2.0615 -0.6410
H -0.2520 -0.8430 -1.3677
C 1.0556 -0.4891 1.6714

Structure: CN(C)CN(C)C(=O)CCl